## Reaction enthalpies from bond strengths (computed, isolated molecules, 298.15 K, bond dissociation enthalpies in kcal/mol, ±0.5 kcal/mol)

COCCC(CN)CN(C)C + ammonia (N) -> NCN + COCCCCN(C)C
Broken: C-C in COCCC(CN)CN(C)C 80.9, N-H in ammonia (N) 107.2
Formed: C-N in NCN 81.9, C-H in COCCCCN(C)C 98.9
ΔH = 188.1 - 180.8 = 7.3 kcal/mol